# Conformers (computed, isolated molecules, atoms numbered as in the SMILES, hydrogens last, ±0.1 kcal/mol)

## C=C[C@H](OC/C=C\C=O)c1ccc(F)cc1

conformer	shape	relative energy (kcal/mol)
1	C1-C2-C3-O4 -123°; C2-C3-O4-C5 179°; C3-O4-C5-C6 -64°; O4-C5-C6-C7 123°; C6-C7-C8-O9 -178°	0.00
2	C1-C2-C3-O4 -119°; C2-C3-O4-C5 70°; C3-O4-C5-C6 176°; O4-C5-C6-C7 -177°; C6-C7-C8-O9 -1°	0.18
3	C1-C2-C3-O4 -124°; C2-C3-O4-C5 169°; C3-O4-C5-C6 -179°; O4-C5-C6-C7 178°; C6-C7-C8-O9 0°	0.30
4	C1-C2-C3-O4 0°; C2-C3-O4-C5 171°; C3-O4-C5-C6 178°; O4-C5-C6-C7 137°; C6-C7-C8-O9 178°	0.75
5	C1-C2-C3-O4 -124°; C2-C3-O4-C5 171°; C3-O4-C5-C6 -179°; O4-C5-C6-C7 -130°; C6-C7-C8-O9 -179°	0.98

## C=C[C@H](OC/C=C/CC#N)C(=C)C

conformer	shape	relative energy (kcal/mol)
1	C1-C2-C3-O4 1°; C2-C3-O4-C5 169°; C3-O4-C5-C6 175°; O4-C5-C6-C7 -3°; C6-C7-C8-C9 0°	0.00
2	C1-C2-C3-O4 -121°; C2-C3-O4-C5 74°; C3-O4-C5-C6 -176°; O4-C5-C6-C7 3°; C6-C7-C8-C9 -1°	0.88
3	C1-C2-C3-O4 3°; C2-C3-O4-C5 170°; C3-O4-C5-C6 -175°; O4-C5-C6-C7 -124°; C6-C7-C8-C9 -1°	0.93
4	C1-C2-C3-O4 1°; C2-C3-O4-C5 169°; C3-O4-C5-C6 175°; O4-C5-C6-C7 -3°; C6-C7-C8-C9 -123°	1.09
5	C1-C2-C3-O4 -121°; C2-C3-O4-C5 79°; C3-O4-C5-C6 82°; O4-C5-C6-C7 6°; C6-C7-C8-C9 0°	1.12